## Calculated proton affinities of COC(=O)C=C=CCS(C)=O (gas phase, 298.15 K, ±0.5 kcal/mol)

ion formed: atom, proton affinity (kcal/mol)
COC(=O)C=C=CCS(C)=[OH+]: O, 227.7